Calculated bond dissociation enthalpies (isolated molecules, 298.15 K, some bonds left out, machine-learned potential, ±2 kJ/mol)

COC1CCN(F)C1:

bond	radicals formed	bond dissociation enthalpy (kJ/mol)
C-H	COC1[CH]CN(F)C1 + hydrogen atom, [H]	417.6
C-H	[CH2]OC1CCN(F)C1 + hydrogen atom, [H]	401.2
C-H	CO[C]1CCN(F)C1 + hydrogen atom, [H]	400.8
C-O	methoxy radical, C[O] + FN1C[CH]CC1	355.9
C-O	methyl radical, [CH3] + [O]C1CCN(F)C1	349.0
F-N	COC1CC[N]C1 + fluorine atom, [F]	293.8

COC(O)(Cc1cccs1)C1CO1:

bond	radicals formed	bond dissociation enthalpy (kJ/mol)
C-H	COC(O)(Cc1cc[c]s1)C1CO1 + hydrogen atom, [H]	492.2
C-H	COC(O)(Cc1[c]ccs1)C1CO1 + hydrogen atom, [H]	485.6
C-H	COC(O)(Cc1c[c]cs1)C1CO1 + hydrogen atom, [H]	482.1
C-C	[CH2]C(O)(OC)C1CO1 + [c]1cccs1	459.1
O-H	COC([O])(Cc1cccs1)C1CO1 + hydrogen atom, [H]	450.9
C-H	COC(O)(Cc1cccs1)C1[CH]O1 + hydrogen atom, [H]	441.9
C-H	COC(O)(Cc1cccs1)[C]1CO1 + hydrogen atom, [H]	441.7
C-O	CO[C](Cc1cccs1)C1CO1 + hydroxyl radical, [OH]	425.2
C-H	[CH2]OC(O)(Cc1cccs1)C1CO1 + hydrogen atom, [H]	407.3
C-C	CO[C](O)Cc1cccs1 + [CH]1CO1	401.9
C-O	methoxy radical, C[O] + O[C](Cc1cccs1)C1CO1	366.5
C-H	COC(O)([CH]c1cccs1)C1CO1 + hydrogen atom, [H]	365.9
C-O	methyl radical, [CH3] + [O]C(O)(Cc1cccs1)C1CO1	355.0
C-C	CO[C](O)C1CO1 + [CH2]c1cccs1	308.5

COc1cnnnc1:

bond	radicals formed	bond dissociation enthalpy (kJ/mol)
C-H	COc1[c]nnnc1 + hydrogen atom, [H]	441.3
C-O	methoxy radical, C[O] + [c]1cnnnc1	424.2
C-H	[CH2]Oc1cnnnc1 + hydrogen atom, [H]	415.7
C-O	methyl radical, [CH3] + [O]c1cnnnc1	302.9

CC(C)c1ccc(C2CC2)c(S)c1:

bond	radicals formed	bond dissociation enthalpy (kJ/mol)
C-C	CC(C)c1cc[c]c(S)c1 + [CH]1CC1	473.7
C-H	CC(C)c1[c]cc(C2CC2)c(S)c1 + hydrogen atom, [H]	470.2
C-H	CC(C)c1c[c]c(C2CC2)c(S)c1 + hydrogen atom, [H]	468.4
C-H	CC(C)c1[c]c(S)c(C2CC2)cc1 + hydrogen atom, [H]	467.2
C-H	CC(C)c1ccc(C2[CH]C2)c(S)c1 + hydrogen atom, [H]	455.6
C-H	[CH2]C(C)c1ccc(C2CC2)c(S)c1 + hydrogen atom, [H]	424.9
C-C	isopropyl radical, C[CH]C + Sc1c[c]ccc1C1CC1	422.0
C-H	CC(C)c1ccc([C]2CC2)c(S)c1 + hydrogen atom, [H]	406.7
C-S	CC(C)c1c[c]c(C2CC2)cc1 + sulfanyl radical, [SH]	365.8
C-H	C[C](C)c1ccc(C2CC2)c(S)c1 + hydrogen atom, [H]	363.2
S-H	CC(C)c1ccc(C2CC2)c([S])c1 + hydrogen atom, [H]	335.6
C-C	methyl radical, [CH3] + C[CH]c1ccc(C2CC2)c(S)c1	320.4

COC1CCC1C(C)(C)C:

bond	radicals formed	bond dissociation enthalpy (kJ/mol)
C-H	[CH2]C(C)(C)C1CCC1OC + hydrogen atom, [H]	425.4
C-H	COC1[CH]CC1C(C)(C)C + hydrogen atom, [H]	425.2
C-H	COC1C[CH]C1C(C)(C)C + hydrogen atom, [H]	419.9
C-H	COC1CC[C]1C(C)(C)C + hydrogen atom, [H]	414.8
C-H	[CH2]OC1CCC1C(C)(C)C + hydrogen atom, [H]	407.6
C-H	CO[C]1CCC1C(C)(C)C + hydrogen atom, [H]	399.3
C-O	methoxy radical, C[O] + CC(C)(C)C1[CH]CC1	372.8
C-C	COC1[CH]CC1 + tert-butyl radical, C[C](C)C	372.3
C-C	COC1CCC1[C](C)C + methyl radical, [CH3]	361.8
C-O	methyl radical, [CH3] + CC(C)(C)C1CCC1[O]	339.6

FC(F)(F)C1C=CC1:

bond	radicals formed	bond dissociation enthalpy (kJ/mol)
C-F	fluorine atom, [F] + F[C](F)C1C=CC1	532.6
C-H	FC(F)(F)C1[C]=CC1 + hydrogen atom, [H]	475.0
C-H	FC(F)(F)C1C=[C]C1 + hydrogen atom, [H]	472.8
C-H	FC(F)(F)[C]1C=CC1 + hydrogen atom, [H]	390.2
C-C	F[C](F)F + [CH]1C=CC1	385.7
C-H	FC(F)(F)C1[CH]C=C1 + hydrogen atom, [H]	384.1

O=Cc1cnc(C(=O)O)cn1:

bond	radicals formed	bond dissociation enthalpy (kJ/mol)
O-H	[O]C(=O)c1cnc(C=O)cn1 + hydrogen atom, [H]	472.1
C-O	O=[C]c1cnc(C=O)cn1 + hydroxyl radical, [OH]	468.6
C-H	O=Cc1[c]nc(C(=O)O)cn1 + hydrogen atom, [H]	464.2
C-H	O=Cc1cnc(C(=O)O)[c]n1 + hydrogen atom, [H]	463.8
C-C	O=Cc1cn[c]cn1 + O=[C]O	419.2
C-H	O=[C]c1cnc(C(=O)O)cn1 + hydrogen atom, [H]	392.5
C-C	formyl radical, [CH]=O + O=C(O)c1cn[c]cn1	388.1